# Enthalpies of isomers of C11H10ClF (calculated, isolated molecules, 298.15 K, from a machine-learned potential, ±0.2 kcal/mol)

isomer	ΔH relative to the lowest isomer listed (kcal/mol)
C=C(/C=C/c1ccc(Cl)cc1)CF	0.0
C=C(/C=C\c1ccc(Cl)cc1)CF	5.0